Computed conformers (gas phase, atoms numbered as in the SMILES, hydrogens last, ±0.004 eV)

**[SiH3]c1ccc(C2CCC2)o1**

conformer,shape,ΔE (eV)
1,C4-C5-C6-C7 -127°,0.000
2,C4-C5-C6-C7 52°,0.053
3,C4-C5-C6-C7 106°,0.053
4,C4-C5-C6-C7 -128°,0.055
5,C4-C5-C6-C7 -170°,0.091

**c1cc(C2CC2)oc1C1CC1**

conformer,shape,ΔE (eV)
1,C2-C3-C4-C5 19°; O7-C8-C9-C10 -161°,0.000
2,C2-C3-C4-C5 35°; O7-C8-C9-C10 145°,0.085

**c1cc(C2CC2)oc1C1CCC1**

conformer,shape,ΔE (eV)
1,C2-C3-C4-C5 90°; O7-C8-C9-C10 -52°,0.000
2,C2-C3-C4-C5 -89°; O7-C8-C9-C10 180°,0.028
3,C2-C3-C4-C5 -34°; O7-C8-C9-C10 -53°,0.041
4,C2-C3-C4-C5 35°; O7-C8-C9-C10 127°,0.100

**c1ccc(-c2ccc(C3CC3)o2)cc1**

conformer,shape,ΔE (eV)
1,C3-C4-C5-C6 171°; C7-C8-C9-C10 -146°,0.000
2,C3-C4-C5-C6 7°; C7-C8-C9-C10 19°,0.024
3,C3-C4-C5-C6 0°; C7-C8-C9-C10 35°,0.060

**c1ccc(Cc2ccc(-c3ccccc3)o2)cc1**

conformer,shape,ΔE (eV)
1,C3-C4-C5-C6 -88°; C4-C5-C6-C7 -1°; C8-C9-C10-C11 179°,0.000
2,C3-C4-C5-C6 -48°; C4-C5-C6-C7 112°; C8-C9-C10-C11 0°,0.016
3,C3-C4-C5-C6 -34°; C4-C5-C6-C7 113°; C8-C9-C10-C11 -2°,0.017
4,C3-C4-C5-C6 -77°; C4-C5-C6-C7 116°; C8-C9-C10-C11 8°,0.019
5,C3-C4-C5-C6 -73°; C4-C5-C6-C7 122°; C8-C9-C10-C11 14°,0.020

**c1ccc(Cc2ccc(-c3ccco3)o2)cc1**

conformer,shape,ΔE (eV)
1,C3-C4-C5-C6 -92°; C4-C5-C6-C7 1°; C8-C9-C10-C11 -180°,0.000
2,C3-C4-C5-C6 -139°; C4-C5-C6-C7 -112°; C8-C9-C10-C11 -180°,0.017
3,C3-C4-C5-C6 -130°; C4-C5-C6-C7 -111°; C8-C9-C10-C11 180°,0.018
4,C3-C4-C5-C6 116°; C4-C5-C6-C7 115°; C8-C9-C10-C11 179°,0.019
5,C3-C4-C5-C6 -104°; C4-C5-C6-C7 -110°; C8-C9-C10-C11 180°,0.022